Conformers of C1CC(CCC[C@@H]2CC[C@@H]3NCCOC[C@@H]3C2)C1 (calculated, gas phase, atoms numbered as in the SMILES, hydrogens last, from a machine-learned potential, ±0.004 eV)

| conformer | shape | ΔE (eV) |
| --- | --- | --- |
| 1 | C2-C3-C4-C5 -68°; C3-C4-C5-C6 179°; C4-C5-C6-C7 -177°; C5-C6-C7-C8 -63°; C6 on C7 equatorial; N11 on C10 axial; C15 on C16 equatorial | 0.000 |
| 2 | C2-C3-C4-C5 -67°; C3-C4-C5-C6 174°; C4-C5-C6-C7 58°; C5-C6-C7-C8 179°; C6 on C7 equatorial; N11 on C10 axial; C15 on C16 equatorial | 0.006 |
| 3 | C2-C3-C4-C5 -68°; C3-C4-C5-C6 177°; C4-C5-C6-C7 174°; C5-C6-C7-C8 59°; C6 on C7 equatorial; N11 on C10 axial; C15 on C16 equatorial | 0.032 |
| 4 | C2-C3-C4-C5 -66°; C3-C4-C5-C6 -177°; C4-C5-C6-C7 -58°; C5-C6-C7-C8 -58°; C6 on C7 equatorial; N11 on C10 axial; C15 on C16 equatorial | 0.060 |
| 5 | C2-C3-C4-C5 174°; C3-C4-C5-C6 -173°; C4-C5-C6-C7 -57°; C5-C6-C7-C8 -58°; C6 on C7 equatorial; N11 on C10 axial; C15 on C16 equatorial | 0.064 |